Calculated molecules in contact (isolated molecules, best geometry found, against the relaxed molecules far apart, ±0.1 kcal/mol):

| pair | interaction energy (kcal/mol) | closest contact |
| --- | --- | --- |
| C=C=CC1CC1 with C#N | -3.9 | C···H 2.52 Å |
| C/C(C#N)=N/O with c1cc[nH]c1 | -6.6 | N···H 2.42 Å |
| C=CC(=O)CC with CNC(C)=O | -6.9 | O···H 2.01 Å |
| CC(=O)[O-] with CBr | -13.4 | O···H 2.24 Å |